Electron affinities of radicals (computed, gas phase, 298.15 K, ±0.5 kcal/mol)

| radical | anion | electron affinity (kcal/mol) |
| --- | --- | --- |
| CSC[N]C(=O)OCc1ccccc1 | CSC[N-]C(=O)OCc1ccccc1 | 69.3 |
| [CH2]C(=O)OC1CCCC(S)N1 | [CH2-]C(=O)OC1CCCC(S)N1 | 49.2 |
| CC(=O)OC1CCCC([S])N1 | CC(=O)OC1CCCC([S-])N1 | 53.7 |
| NC1COC([O])C1 | NC1COC([O-])C1 | 57.7 |
| C=CC([O])C(C)(C1CC(C#N)C1)n1cccn1 | C=CC([O-])C(C)(C1CC(C#N)C1)n1cccn1 | 69.1 |
| C=CC(O)C(C)(C1C[C](C#N)C1)n1cccn1 | C=CC(O)C(C)(C1C[C-](C#N)C1)n1cccn1 | 38.6 |
| C=COC(C=CC([O])=O)CC#N | C=COC(C=CC(=O)[O-])CC#N | 93.5 |
| C=COC([CH]C#N)C=CC(=O)O | C=COC(C=CC(=O)O)[CH-]C#N | 56.6 |
| N#C[N]C(=O)c1ccccn1 | N#C[N-]C(=O)c1ccccn1 | 88.9 |